Vibrations, calculated (gas phase, harmonic)

C=C/C=C/C(=C)C#N, C7H7N:

Frequencies (harmonic, cm-1): 89, 100, 164, 198, 214, 316, 330, 410, 506, 583, 643, 681, 730, 792, 881, 928, 934, 963, 973, 999, 1031, 1188, 1283, 1316, 1329, 1340, 1430, 1464, 1623, 1658, 1685, 2281, 3151, 3155, 3162, 3164, 3167, 3250, 3267
Zero-point energy: 307 kJ/mol
Entropy at 298.15 K (vibrations below 60 cm^-1 counted as 60): 373.7 J/(mol K)
Rotational constants (GHz): 4.044, 1.100, 0.865

C=C/C=C\C(=C)C#N, C7H7N:

Frequencies (harmonic, cm-1): 48, 117, 145, 200, 258, 325, 361, 376, 565, 578, 699, 728, 738, 758, 831, 923, 932, 939, 986, 992, 1033, 1147, 1275, 1334, 1353, 1398, 1429, 1490, 1609, 1646, 1681, 2280, 3146, 3148, 3164, 3173, 3218, 3248, 3266
Zero-point energy: 308 kJ/mol
Entropy at 298.15 K (vibrations below 60 cm^-1 counted as 60): 373.1 J/(mol K)
Rotational constants (GHz): 3.565, 1.395, 1.003

C=C/C=C/C(=C)C=C, C8H10:

Frequencies (harmonic, cm-1): 54, 103, 118, 159, 213, 272, 327, 365, 454, 521, 584, 641, 707, 751, 866, 880, 910, 920, 936, 960, 970, 999, 1011, 1032, 1089, 1179, 1234, 1302, 1314, 1328, 1339, 1437, 1457, 1466, 1642, 1651, 1677, 1693, 3136, 3146, 3146, 3151, 3153, 3155, 3159, 3244, 3244, 3247
Zero-point energy: 397 kJ/mol
Entropy at 298.15 K (vibrations below 60 cm^-1 counted as 60): 386.9 J/(mol K)
Rotational constants (GHz): 6.471, 0.828, 0.766

C=C/C=C\C(=C)C=C, C8H10:

Frequencies (harmonic, cm-1): 47, 121, 148, 184, 218, 308, 322, 432, 465, 531, 600, 691, 728, 777, 819, 845, 921, 926, 930, 932, 979, 991, 1017, 1038, 1060, 1153, 1261, 1305, 1317, 1323, 1402, 1425, 1465, 1483, 1632, 1638, 1680, 1691, 3144, 3147, 3147, 3152, 3161, 3164, 3181, 3242, 3244, 3247
Zero-point energy: 399 kJ/mol
Entropy at 298.15 K (vibrations below 60 cm^-1 counted as 60): 379.8 J/(mol K)
Rotational constants (GHz): 4.116, 1.112, 0.980